# Geometry, calculated (gas phase, Å, at the energy minimum)

## CN(C)c1ccc(/N=C/[C@]2(/C=N/O)CCCCO2)cc1, C15H21N3O2

Rotational constants (GHz): 0.817, 0.125, 0.117

41
C15H21N3O2
C 0.333 -4.392 4.297
N 1.157 -4.012 3.168
C 2.571 -4.286 3.311
C 0.796 -2.862 2.473
C -0.496 -2.319 2.583
C -0.862 -1.194 1.862
C 0.029 -0.579 0.987
N -0.407 0.566 0.284
C -0.004 0.737 -0.907
C -0.422 1.938 -1.716
C -0.820 3.053 -0.788
N -1.995 3.535 -0.805
O -2.121 4.559 0.146
C -1.514 1.513 -2.703
C -1.727 2.538 -3.813
C -0.392 2.900 -4.449
C 0.579 3.340 -3.372
O 0.775 2.314 -2.403
C 1.324 -1.087 0.898
C 1.705 -2.201 1.632
H -0.678 -4.630 3.972
H 0.752 -5.288 4.746
H 0.276 -3.609 5.062
H 3.030 -4.456 2.339
H 3.113 -3.473 3.811
H 2.691 -5.194 3.895
H -1.223 -2.766 3.243
H -1.855 -0.780 1.968
H 0.638 0.028 -1.439
H -0.064 3.430 -0.105
H -3.039 4.820 0.049
H -1.193 0.566 -3.145
H -2.433 1.330 -2.149
H -2.192 3.432 -3.397
H -2.412 2.130 -4.557
H -0.511 3.701 -5.181
H 0.027 2.035 -4.968
H 0.213 4.249 -2.883
H 1.569 3.541 -3.776
H 2.056 -0.585 0.279
H 2.725 -2.543 1.552

## CC(C)(C)[C@H](Sc1nnnc2c1OCC2)C(F)F, C11H15F2N3OS

Rotational constants (GHz): 0.706, 0.229, 0.216

33
C11H15F2N3OS
C 2.634 1.977 -0.159
C 1.119 2.157 -0.080
C 0.651 1.874 1.347
C 0.758 3.606 -0.423
C 0.353 1.209 -1.036
S 0.706 -0.553 -0.742
C -0.784 -1.075 0.004
N -1.801 -0.235 0.245
N -2.927 -0.627 0.818
N -3.114 -1.885 1.197
C -2.132 -2.746 0.970
C -0.943 -2.400 0.375
O -0.066 -3.405 0.239
C -0.759 -4.626 0.651
C -2.076 -4.202 1.329
C 0.545 1.481 -2.513
F -0.343 0.758 -3.241
F 1.788 1.117 -2.934
H 3.022 2.214 -1.148
H 3.113 2.641 0.562
H 2.922 0.955 0.085
H 1.143 2.561 2.036
H 0.903 0.858 1.649
H -0.427 2.001 1.441
H 1.187 3.926 -1.372
H 1.153 4.267 0.348
H -0.323 3.746 -0.461
H -0.715 1.325 -0.842
H -0.083 -5.162 1.310
H -0.931 -5.209 -0.250
H -2.933 -4.752 0.949
H -2.042 -4.324 2.411
H 0.402 2.529 -2.766

## Cc1cccnc1OCc1nc(Cl)cn1C(F)(F)F, C11H9ClF3N3O

Rotational constants (GHz): 0.635, 0.187, 0.164

28
C11H9ClF3N3O
C 2.046 -0.709 1.671
C 1.668 0.736 1.575
C 2.168 1.714 2.411
C 1.764 3.044 2.261
C 0.863 3.345 1.263
N 0.358 2.418 0.429
C 0.756 1.177 0.597
O 0.271 0.216 -0.229
C -0.680 0.656 -1.196
C -1.128 -0.550 -1.940
N -0.994 -0.703 -3.232
C -1.519 -1.935 -3.513
Cl -1.552 -2.547 -5.104
C -1.979 -2.556 -2.396
N -1.744 -1.647 -1.375
C -1.959 -1.931 -0.001
F -2.256 -0.828 0.667
F -2.969 -2.786 0.117
F -0.897 -2.488 0.570
H 2.464 -1.064 0.730
H 2.780 -0.858 2.460
H 1.173 -1.325 1.882
H 2.874 1.441 3.183
H 2.147 3.821 2.906
H 0.519 4.357 1.104
H -0.226 1.338 -1.910
H -1.504 1.167 -0.701
H -2.445 -3.507 -2.231